**Computed geometry (gas phase, Å, at the energy minimum)**

24
C9H14Si
H -0.28 -2.74 3.60
C -1.20 0.28 -0.21
H 2.16 0.15 -2.61
H -1.91 0.61 -0.96
C -0.73 -0.44 2.13
H 0.30 -0.75 -1.31
C 1.75 1.15 -2.49
H -2.55 -2.38 2.88
C 0.72 -0.31 1.77
H -0.87 -3.05 1.28
C 1.14 -0.08 0.52
H 2.46 1.95 -2.63
H 0.65 2.26 -0.94
H 0.08 2.32 -3.37
H -0.20 0.52 -3.35
C 0.22 0.13 -0.65
Si -1.13 -2.25 2.49
H 1.44 -0.43 2.57
C -1.63 0.05 1.03
C 0.33 1.37 -2.93
H -2.68 0.19 1.28
C 0.66 1.32 -1.47
H 2.20 -0.01 0.33
H -0.94 0.11 3.05

Structure: [SiH3][C@@H]1C=C[C@@H](C2CC2)C=C1